Isomers, calculated (gas phase, 298.15 K):

C10H15ClN4O2S (±0.3 kcal/mol)

{"isomer": "NCn1nc(C[C@@H]2CSC[C@H](C(=O)O)C2)nc1Cl", "relative_enthalpy_kcal_per_mol": 1.2}
{"isomer": "NCn1nc(C[C@@H]2CSC[C@@H](C(=O)O)C2)nc1Cl", "relative_enthalpy_kcal_per_mol": 0.0}

C9H11N9O5S (±1 kcal/mol)

{"isomer": "C=Cc1[nH]cc(NS(=O)(=O)/C(=N/O)n2nnnc2[N+](=O)[O-])c1CN", "relative_enthalpy_kcal_per_mol": 131.0}
{"isomer": "COc1nnc(NC(=O)c2c(C)nnn2/C=N/O)nc1S(N)(=O)=O", "relative_enthalpy_kcal_per_mol": 44.9}
{"isomer": "O=C(CO)N[C@@]1(SCc2nn[nH]n2)O[C@@H]1NC(=O)Nc1nnco1", "relative_enthalpy_kcal_per_mol": 0.0}

C4H5NOS (±0.17 kcal/mol)

{"isomer": "CS[C@@H]1O[C@@H]1C#N", "relative_enthalpy_kcal_per_mol": 0.9}
{"isomer": "CS[C@@H]1O[C@H]1C#N", "relative_enthalpy_kcal_per_mol": 0.0}

C16H15NO (±0.3 kcal/mol)

{"isomer": "Nc1ccc(/C=C\\c2cccc([C@@H]3CO3)c2)cc1", "relative_enthalpy_kcal_per_mol": 2.2}
{"isomer": "Nc1ccc(/C=C/c2cccc([C@@H]3CO3)c2)cc1", "relative_enthalpy_kcal_per_mol": 0.0}

C3H9BO4 (±0.4 kcal/mol)

{"isomer": "OCC(CO)B(O)O", "relative_enthalpy_kcal_per_mol": 26.2}
{"isomer": "C[C@@H](O)[C@@H](O)B(O)O", "relative_enthalpy_kcal_per_mol": 22.1}
{"isomer": "OCCCOB(O)O", "relative_enthalpy_kcal_per_mol": 0.0}

C2H3N5OS (±0.19 kcal/mol)

{"isomer": "O/N=C(/S)c1nn[nH]n1", "relative_enthalpy_kcal_per_mol": 5.1}
{"isomer": "O/N=C(\\S)c1nn[nH]n1", "relative_enthalpy_kcal_per_mol": 0.0}

C12H16N2O (±0.2 kcal/mol)

{"isomer": "CN(/C=C\\[C@@H]1CO1)Cc1ccc(N)cc1", "relative_enthalpy_kcal_per_mol": 3.7}
{"isomer": "CN(/C=C/[C@@H]1CO1)Cc1ccc(N)cc1", "relative_enthalpy_kcal_per_mol": 0.0}

C9H12ClNO5S2 (±0.3 kcal/mol)

{"isomer": "CS(=O)(=O)[C@@H]1c2c[nH]cc2[C@H](Cl)[C@]1(O)S(C)(=O)=O", "relative_enthalpy_kcal_per_mol": 6.1}
{"isomer": "CS(=O)(=O)[C@@H]1c2c[nH]cc2[C@@H](Cl)[C@]1(O)S(C)(=O)=O", "relative_enthalpy_kcal_per_mol": 3.2}
{"isomer": "CS(=O)(=O)[C@@H]1c2c[nH]cc2[C@@H](Cl)[C@@]1(O)S(C)(=O)=O", "relative_enthalpy_kcal_per_mol": 1.2}
{"isomer": "CS(=O)(=O)[C@@H]1c2c[nH]cc2[C@H](Cl)[C@@]1(O)S(C)(=O)=O", "relative_enthalpy_kcal_per_mol": 0.0}